Bond dissociation enthalpy by substituent, calculated (isolated molecules, 298.15 K, ±3 kJ/mol)

substituent,molecule,product,bond dissociation enthalpy (kJ/mol)
dimethoxyphosphoryl,COC(=O)Cc1cccc(P(=O)(OC)OC)c1,COC(=O)Cc1[c]ccc(P(=O)(OC)OC)c1 + [H],472
H,COC(=O)Cc1ccccc1,COC(=O)Cc1[c]cccc1 + [H],473
4-methylphenyl,COC(=O)Cc1cccc(-c2ccc(C)cc2)c1,COC(=O)Cc1[c]ccc(-c2ccc(C)cc2)c1 + [H],474
phosphono,COC(=O)Cc1cccc(P(=O)(O)O)c1,COC(=O)Cc1[c]ccc(P(=O)(O)O)c1 + [H],474
azidocarbonyl,COC(=O)Cc1cccc(C(=O)N=[N+]=[N-])c1,COC(=O)Cc1[c]ccc(C(=O)N=[N+]=[N-])c1 + [H],474
2-furyl,COC(=O)Cc1cccc(-c2ccco2)c1,COC(=O)Cc1[c]ccc(-c2ccco2)c1 + [H],475
methylsulfonyloxy,COC(=O)Cc1cccc(OS(C)(=O)=O)c1,COC(=O)Cc1[c]ccc(OS(C)(=O)=O)c1 + [H],475
nitroamino,COC(=O)Cc1cccc(N[N+](=O)[O-])c1,COC(=O)Cc1[c]ccc(N[N+](=O)[O-])c1 + [H],475
diazomethyl,COC(=O)Cc1cccc(C=[N+]=[N-])c1,COC(=O)Cc1[c]ccc(C=[N+]=[N-])c1 + [H],475
nitrooxy,COC(=O)Cc1cccc(O[N+](=O)[O-])c1,COC(=O)Cc1[c]ccc(O[N+](=O)[O-])c1 + [H],475
methylperoxy,COOc1cccc(CC(=O)OC)c1,COOc1cc[c]c(CC(=O)OC)c1 + [H],477
hydroperoxy,COC(=O)Cc1cccc(OO)c1,COC(=O)Cc1[c]ccc(OO)c1 + [H],477